Bonds broken and formed, computed (isolated molecules, 298.15 K, bond dissociation enthalpies in kJ/mol, ±2 kJ/mol)

Cc1ncc(C2CC2)cn1 + F (hydrogen fluoride) → CF (fluoromethane) + c1ncc(C2CC2)cn1
Broken: C-C in Cc1ncc(C2CC2)cn1 430, F-H in F (hydrogen fluoride) 570
Formed: C-F in CF (fluoromethane) 461, C-H in c1ncc(C2CC2)cn1 457
ΔH = 1000 - 918 = 82 kJ/mol

Cc1ncc(C=O)cn1 + S (hydrogen sulfide) → Cc1ncc(S)cn1 + C=O (formaldehyde)
Broken: C-C in Cc1ncc(C=O)cn1 414, S-H in S (hydrogen sulfide) 380
Formed: C-S in Cc1ncc(S)cn1 370, C-H in C=O (formaldehyde) 368
ΔH = 794 - 738 = 56 kJ/mol